# Conformers (computed, gas phase, atoms numbered as in the SMILES, hydrogens last, ±0.004 eV)

## C=CNC(=O)c1ccco1

conformer,shape,relative energy (eV)
1,C1-C2-N3-C4 180°; C2-N3-C4-O5 0°; N3-C4-C6-C7 180°,0.000
2,C1-C2-N3-C4 0°; C2-N3-C4-O5 0°; N3-C4-C6-C7 180°,0.081
3,C1-C2-N3-C4 -180°; C2-N3-C4-O5 0°; N3-C4-C6-C7 0°,0.156
4,C1-C2-N3-C4 -176°; C2-N3-C4-O5 170°; N3-C4-C6-C7 170°,0.229
5,C1-C2-N3-C4 0°; C2-N3-C4-O5 0°; N3-C4-C6-C7 0°,0.245

## C=CNC(=O)c1cnc(C(F)(F)F)nc1[C@H](C)c1nonc1OC

conformer,shape,relative energy (eV)
1,C1-C2-N3-C4 180°; C2-N3-C4-O5 -2°; N3-C4-C6-C7 134°; N8-C9-C10-F11 -116°; N14-C15-C16-C17 49°; hydrogen bond N3-H···N19 2.12 Å,0.000
2,C1-C2-N3-C4 177°; C2-N3-C4-O5 4°; N3-C4-C6-C7 -120°; N8-C9-C10-F11 -62°; N14-C15-C16-C17 -138°; hydrogen bond N3-H···N19 2.05 Å,0.043
3,C1-C2-N3-C4 177°; C2-N3-C4-O5 -1°; N3-C4-C6-C7 -44°; N8-C9-C10-F11 121°; N14-C15-C16-C17 101°,0.078
4,C1-C2-N3-C4 -176°; C2-N3-C4-O5 0°; N3-C4-C6-C7 44°; N8-C9-C10-F11 -155°; N14-C15-C16-C17 83°,0.086
5,C1-C2-N3-C4 177°; C2-N3-C4-O5 -2°; N3-C4-C6-C7 -35°; N8-C9-C10-F11 -103°; N14-C15-C16-C17 24°,0.121

## C=CN[C@H](C)[C@]1(SC)CC[C@@H]2O[C@@H]2O1

conformer,shape,relative energy (eV)
1,C1-C2-N3-C4 13°; C2-N3-C4-C5 -83°; N3-C4-C6-S7 -176°; C4-C6-S7-C8 57°,0.000
2,C1-C2-N3-C4 -143°; C2-N3-C4-C5 -62°; N3-C4-C6-S7 -176°; C4-C6-S7-C8 57°,0.034
3,C1-C2-N3-C4 -15°; C2-N3-C4-C5 -72°; N3-C4-C6-S7 -68°; C4-C6-S7-C8 74°,0.043
4,C1-C2-N3-C4 146°; C2-N3-C4-C5 -75°; N3-C4-C6-S7 60°; C4-C6-S7-C8 94°,0.046
5,C1-C2-N3-C4 -19°; C2-N3-C4-C5 -125°; N3-C4-C6-S7 63°; C4-C6-S7-C8 -86°,0.061

## C=CN[C@H](C)[C@@]1(SC)CC[C@H]2O[C@H]2O1

conformer,shape,relative energy (eV)
1,C1-C2-N3-C4 12°; C2-N3-C4-C5 -84°; N3-C4-C6-S7 -50°; C4-C6-S7-C8 -51°,0.000
2,C1-C2-N3-C4 -13°; C2-N3-C4-C5 -73°; N3-C4-C6-S7 -179°; C4-C6-S7-C8 -88°,0.059
3,C1-C2-N3-C4 147°; C2-N3-C4-C5 43°; N3-C4-C6-S7 -54°; C4-C6-S7-C8 -59°,0.073
4,C1-C2-N3-C4 -13°; C2-N3-C4-C5 -73°; N3-C4-C6-S7 175°; C4-C6-S7-C8 72°,0.077